Geometry, computed (isolated molecules, Å, at the energy minimum):

15
C4H7NO3
C -0.3302 0.6070 -2.2259
C 0.2670 -0.9571 1.2216
O 0.2970 -2.1527 0.9920
H 1.4674 -0.0503 -0.2552
H 0.4266 1.9524 -0.1444
O 0.3928 1.5794 -2.2255
H 0.0627 0.5788 2.5466
C -0.5042 -0.3025 -1.0477
O 0.2063 1.3579 0.5807
H -0.9132 0.3551 -3.1267
H -0.0169 -1.0295 3.2295
H -1.5465 -0.2335 -0.7212
N 0.1028 -0.4180 2.4442
H -0.3463 -1.3362 -1.3609
C 0.4348 0.0493 0.0929
SMILES: NC(=O)[C@H](O)CC=O